Enthalpies of homolysis (calculated, gas phase, 298.15 K, ±2 kJ/mol)

**CN(C)c1c[nH]c(S)n1**

bond: radicals formed; enthalpy of homolysis (kJ/mol)
C-N: [CH3] + C[N]c1c[nH]c(S)n1; 282
C-N: C[N]C + Sc1n[c]c[nH]1; 427
C-S: CN(C)c1c[nH][c]n1 + [SH]; 384
C-H: [CH2]N(C)c1c[nH]c(S)n1 + [H]; 385
C-H: CN(C)c1[c][nH]c(S)n1 + [H]; 448
N-H: CN(C)C1=C[N]C(S)=N1 + [H]; 312
S-H: CN(C)c1c[nH]c([S])n1 + [H]; 296

**CN(C)c1c[nH]c([N+](=O)[O-])n1**

C-N: [CH3] + C[N]c1c[nH]c([N+](=O)[O-])n1; 295
C-N: C[N]C + O=[N+]([O-])c1n[c]c[nH]1; 433
C-H: [CH2]N(C)c1c[nH]c([N+](=O)[O-])n1 + [H]; 384
C-H: CN(C)c1[c][nH]c([N+](=O)[O-])n1 + [H]; 461
N-H: CN(C)C1=C[N]C([N+](=O)[O-])=N1 + [H]; 341
C-N: CN(C)c1c[nH][c]n1 + O=[N+][O-]; 314